Geometry (calculated, gas phase, Å, at the energy minimum)

**CS(=O)(=O)c1csnc1NC(=O)Nc1ccccc1, C11H11N3O3S2**

30
C11H11N3O3S2
C 4.4470 1.2053 0.2938
S 3.3877 2.6123 0.3876
O 2.7858 2.6114 1.6912
O 4.1038 3.7528 -0.0910
C 2.1249 2.2503 -0.7655
C 2.1170 2.7394 -2.0418
S 0.7751 2.1235 -2.8618
N 0.2048 1.2436 -1.5881
C 0.9915 1.3967 -0.5393
N 0.7657 0.7936 0.6689
C -0.2313 -0.1157 1.0723
O -0.2329 -0.4901 2.2260
N -1.0927 -0.4917 0.0958
C -2.1507 -1.4113 0.2081
C -2.8748 -1.6651 -0.9598
C -3.9364 -2.5561 -0.9477
C -4.2897 -3.2069 0.2302
C -3.5670 -2.9511 1.3881
C -2.4990 -2.0586 1.3932
H 3.8687 0.3130 0.5218
H 5.2166 1.3604 1.0472
H 4.8834 1.1556 -0.6994
H 2.8344 3.4138 -2.4806
H 1.3145 1.1387 1.4454
H -0.9678 -0.0490 -0.8056
H -2.5990 -1.1602 -1.8769
H -4.4862 -2.7412 -1.8595
H -5.1164 -3.9021 0.2433
H -3.8327 -3.4491 2.3099
H -1.9442 -1.8623 2.2943

Rotational constants (GHz): 0.717, 0.153, 0.130

**CCNCC#N, C4H8N2**

14
C4H8N2
C -2.0220 -0.2733 0.2904
C -0.5645 0.0586 0.5339
N 0.2783 -0.6413 -0.4312
C 1.6857 -0.3317 -0.2961
C 2.0115 1.1020 -0.4741
N 2.2112 2.2305 -0.6304
H -2.3381 0.0737 -0.6939
H -2.6537 0.2120 1.0317
H -2.1833 -1.3482 0.3418
H -0.4160 1.1452 0.4988
H -0.2646 -0.2750 1.5292
H -0.0276 -0.4188 -1.3704
H 2.2588 -0.9015 -1.0249
H 2.0240 -0.6321 0.6951

Rotational constants (GHz): 8.040, 1.890, 1.644

**O/N=C/n1ccnc1, C4H5N3O**

13
C4H5N3O
O 0.7784 -2.1427 2.3045
N 0.1808 -1.0301 1.6999
C 0.5343 -0.9674 0.4805
N 0.0637 0.0572 -0.3286
C -0.8002 1.0821 0.0059
C -0.9387 1.8181 -1.1321
N -0.1884 1.2830 -2.1625
C 0.3945 0.2366 -1.6473
H 0.4509 -2.0893 3.2046
H 1.2004 -1.6832 0.0135
H -1.2070 1.1695 0.9949
H -1.5328 2.7020 -1.2766
H 1.0641 -0.4357 -2.1568

Rotational constants (GHz): 8.367, 1.164, 1.022

**[N-]=[N+]=NC(=O)CCC1CC1, C6H9N3O**

19
C6H9N3O
N 1.4702 -2.4762 -4.0670
N 1.5852 -1.7112 -3.2531
N 1.7687 -0.8066 -2.4100
C 1.0839 -1.0779 -1.1855
O 0.4089 -2.0609 -1.0120
C 1.3424 0.0015 -0.1727
C 0.4385 -0.1007 1.0461
C -1.0040 0.1873 0.7247
C -1.8834 0.7917 1.7775
C -1.4447 1.6187 0.5978
H 2.3967 -0.0779 0.1039
H 1.2293 0.9658 -0.6706
H 0.7841 0.6187 1.7918
H 0.5313 -1.0939 1.4870
H -1.4755 -0.5218 0.0587
H -1.4317 1.0102 2.7343
H -2.9159 0.4822 1.8232
H -2.1819 1.8670 -0.1497
H -0.7022 2.3841 0.7758

Rotational constants (GHz): 3.780, 0.579, 0.571

**O=C(OCc1ccc(F)cc1)OCC(F)F, C10H9F3O3**

25
C10H9F3O3
O 1.6214 0.8109 -0.7691
C 0.8776 1.5596 -0.1886
O -0.3816 1.8282 -0.5038
C -0.9112 1.0427 -1.5990
C -1.3471 -0.3146 -1.1391
C -2.5690 -0.4677 -0.4841
C -2.9846 -1.7133 -0.0334
C -2.1561 -2.7996 -0.2539
F -2.5510 -4.0082 0.1739
C -0.9393 -2.6869 -0.9006
C -0.5378 -1.4311 -1.3412
O 1.1923 2.2768 0.8956
C 2.5386 2.1233 1.3358
C 2.7150 0.8386 2.1094
F 4.0126 0.7697 2.5022
F 1.9491 0.8629 3.2261
H -0.1587 0.9756 -2.3800
H -1.7555 1.6296 -1.9481
H -3.2012 0.3955 -0.3239
H -3.9273 -1.8517 0.4739
H -0.3285 -3.5645 -1.0491
H 0.4159 -1.3126 -1.8355
H 2.7320 2.9609 1.9989
H 3.2244 2.1310 0.4927
H 2.4701 -0.0551 1.5408

Rotational constants (GHz): 0.815, 0.256, 0.221

**CSc1ccc(C[C@@H](O)NN)c(Br)c1, C9H13BrN2OS**

27
C9H13BrN2OS
C -4.9981 0.8913 0.3839
S -3.7937 1.9177 1.2315
C -2.2711 1.3473 0.5621
C -2.1506 0.3057 -0.3553
C -0.8952 -0.0637 -0.8225
C 0.2729 0.5736 -0.4094
C 1.6085 0.1248 -0.9246
C 2.2829 -0.8749 -0.0007
O 1.4719 -2.0433 0.0137
N 3.6226 -1.1230 -0.4693
N 4.2203 -2.1487 0.3278
C 0.1205 1.6094 0.5147
Br 1.6379 2.5457 1.1589
C -1.1170 2.0020 0.9983
H -5.9698 1.2318 0.7333
H -4.9409 1.0277 -0.6935
H -4.8764 -0.1583 0.6404
H -3.0201 -0.2258 -0.7103
H -0.8127 -0.8825 -1.5242
H 2.2779 0.9730 -1.0550
H 1.4726 -0.3564 -1.8956
H 2.3674 -0.4770 1.0117
H 1.7842 -2.5864 0.7416
H 3.5803 -1.4096 -1.4419
H 5.2100 -1.9581 0.3805
H 4.1002 -3.0573 -0.1040
H -1.1843 2.8149 1.7078

Rotational constants (GHz): 0.678, 0.249, 0.192